**Bond lengths and angles (calculated, gas phase, atoms numbered as in the SMILES, hydrogens last)**

**C#CCC(=O)OO[N+](=O)[O-]**

{"bond": "C1#C2", "length_angstrom": 1.202}
{"bond": "C2-C3", "length_angstrom": 1.455}
{"bond": "C3-C4", "length_angstrom": 1.511}
{"bond": "C4=O5", "length_angstrom": 1.184}
{"bond": "C4-O6", "length_angstrom": 1.394}
{"bond": "O6-O7", "length_angstrom": 1.402}
{"bond": "O7-N8", "length_angstrom": 1.494}
{"bond": "N8=O9", "length_angstrom": 1.187}
{"bond": "N8-O10", "length_angstrom": 1.187}

{"angle": "C1-C2-C3", "value_degrees": 179.6}
{"angle": "C2-C3-C4", "value_degrees": 112.3}
{"angle": "C3-C4-O5", "value_degrees": 129.4}
{"angle": "C3-C4-O6", "value_degrees": 106.6}
{"angle": "O5-C4-O6", "value_degrees": 124.0}
{"angle": "C4-O6-O7", "value_degrees": 110.3}
{"angle": "O6-O7-N8", "value_degrees": 108.6}
{"angle": "O7-N8-O9", "value_degrees": 109.4}
{"angle": "O7-N8-O10", "value_degrees": 116.8}
{"angle": "O9-N8-O10", "value_degrees": 133.8}

**C=CCC(=O)OO[N+](=O)[O-]**

{"bond": "C1=C2", "length_angstrom": 1.330}
{"bond": "C2-C3", "length_angstrom": 1.496}
{"bond": "C3-C4", "length_angstrom": 1.504}
{"bond": "C4=O5", "length_angstrom": 1.188}
{"bond": "C4-O6", "length_angstrom": 1.394}
{"bond": "O6-O7", "length_angstrom": 1.405}
{"bond": "O7-N8", "length_angstrom": 1.489}
{"bond": "N8=O9", "length_angstrom": 1.188}
{"bond": "N8-O10", "length_angstrom": 1.188}

{"angle": "C1-C2-C3", "value_degrees": 123.1}
{"angle": "C2-C3-C4", "value_degrees": 111.7}
{"angle": "C3-C4-O5", "value_degrees": 128.8}
{"angle": "C3-C4-O6", "value_degrees": 107.7}
{"angle": "O5-C4-O6", "value_degrees": 123.5}
{"angle": "C4-O6-O7", "value_degrees": 110.6}
{"angle": "O6-O7-N8", "value_degrees": 108.7}
{"angle": "O7-N8-O9", "value_degrees": 116.9}
{"angle": "O7-N8-O10", "value_degrees": 109.5}
{"angle": "O9-N8-O10", "value_degrees": 133.6}